# Reaction enthalpies from bond strengths, computed (gas phase, 298.15 K, bond dissociation enthalpies in kJ/mol, ±2 kJ/mol)

CC(C)CC(=O)NO + OO → CC(C)(O)CC(=O)NO + O
Broken: C-H in CC(C)CC(=O)NO 407.3, O-O in OO 209.5
Formed: C-O in CC(C)(O)CC(=O)NO 412.0, H-O in O 496.4
ΔH = 616.8 - 908.4 = -291.6 kJ/mol

COC(=O)CC(=O)NO + F → COC(=O)CC(=O)F + NO
Broken: C-N in COC(=O)CC(=O)NO 339.6, F-H in F 570.3
Formed: C-F in COC(=O)CC(=O)F 503.4, N-H in NO 354.8
ΔH = 909.9 - 858.2 = 51.7 kJ/mol